## Vibrations, calculated (isolated molecules, harmonic)

### C1COCC[C@H]2CCNC[C@H]2C1, C10H19NO

Frequencies (harmonic, cm-1): 109, 123, 148, 188, 211, 241, 308, 320, 349, 406, 415, 449, 490, 496, 531, 562, 638, 748, 774, 801, 849, 861, 895, 903, 940, 946, 968, 996, 1021, 1037, 1055, 1074, 1087, 1092, 1123, 1156, 1166, 1173, 1186, 1198, 1225, 1245, 1254, 1273, 1298, 1306, 1317, 1330, 1335, 1343, 1362, 1382, 1386, 1394, 1405, 1407, 1416, 1426, 1433, 1474, 1484, 1485, 1488, 1499, 1500, 1511, 1516, 1522, 2924, 2928, 2985, 3002, 3014, 3024, 3024, 3030, 3046, 3058, 3064, 3066, 3070, 3074, 3077, 3081, 3082, 3100, 3539
Zero-point energy: 755 kJ/mol
Entropy at 298.15 K (vibrations below 60 cm^-1 counted as 60): 415.8 J/(mol K)
Rotational constants (GHz): 1.646, 0.708, 0.557

### C1COCC[C@H]2CNCC[C@@H]2C1, C10H19NO

Frequencies (harmonic, cm-1): 93, 110, 122, 204, 237, 254, 317, 350, 362, 373, 388, 430, 457, 468, 524, 570, 595, 759, 794, 805, 826, 854, 881, 908, 942, 954, 978, 998, 1026, 1037, 1055, 1059, 1114, 1115, 1141, 1150, 1167, 1174, 1187, 1201, 1224, 1247, 1254, 1280, 1293, 1304, 1320, 1333, 1337, 1347, 1360, 1380, 1389, 1390, 1400, 1408, 1418, 1424, 1430, 1476, 1483, 1487, 1488, 1499, 1502, 1506, 1512, 1517, 2915, 2927, 2972, 2994, 2998, 3020, 3027, 3029, 3034, 3052, 3056, 3065, 3070, 3072, 3075, 3078, 3081, 3094, 3534
Zero-point energy: 754 kJ/mol
Entropy at 298.15 K (vibrations below 60 cm^-1 counted as 60): 418.8 J/(mol K)
Rotational constants (GHz): 1.528, 0.724, 0.567

### C1COCCCSC1, C6H12OS

Frequencies (harmonic, cm-1): 146, 172, 194, 231, 289, 309, 357, 394, 508, 554, 648, 700, 757, 802, 888, 892, 912, 923, 1021, 1050, 1068, 1082, 1106, 1170, 1192, 1232, 1246, 1252, 1303, 1309, 1316, 1335, 1380, 1387, 1412, 1426, 1453, 1463, 1483, 1488, 1510, 1527, 2999, 3023, 3036, 3038, 3049, 3069, 3075, 3079, 3091, 3098, 3105, 3126
Zero-point energy: 465 kJ/mol
Entropy at 298.15 K (vibrations below 60 cm^-1 counted as 60): 364.3 J/(mol K)
Rotational constants (GHz): 2.122, 1.855, 1.131

### C1COCN[C@H](CO[C@H]2C[C@H]3CCN[C@@H]3C2)C1, C13H24N2O2

Frequencies (harmonic, cm-1): 11, 33, 43, 54, 86, 129, 136, 198, 201, 238, 273, 305, 310, 348, 372, 375, 403, 424, 485, 510, 521, 573, 600, 611, 632, 652, 720, 765, 812, 845, 847, 851, 878, 904, 918, 923, 945, 952, 964, 981, 996, 1006, 1027, 1035, 1051, 1063, 1092, 1103, 1114, 1143, 1145, 1153, 1159, 1166, 1174, 1186, 1196, 1207, 1235, 1242, 1245, 1263, 1279, 1288, 1292, 1300, 1304, 1309, 1325, 1335, 1346, 1347, 1373, 1380, 1384, 1393, 1403, 1407, 1416, 1420, 1424, 1432, 1437, 1479, 1486, 1495, 1497, 1503, 1503, 1509, 1517, 1524, 1532, 2923, 2974, 2977, 3006, 3011, 3026, 3032, 3034, 3036, 3046, 3050, 3051, 3053, 3055, 3073, 3075, 3083, 3096, 3113, 3114, 3114, 3116, 3551, 3575
Zero-point energy: 979 kJ/mol
Entropy at 298.15 K (vibrations below 60 cm^-1 counted as 60): 530.2 J/(mol K)
Rotational constants (GHz): 0.933, 0.219, 0.206

### C1COCN[C@H](CO[C@H]2C[C@@H]3CCN[C@H]3C2)C1, C13H24N2O2

Frequencies (harmonic, cm-1): 14, 36, 39, 57, 89, 112, 148, 150, 191, 231, 280, 293, 319, 348, 364, 394, 397, 437, 487, 524, 540, 563, 589, 610, 648, 669, 720, 764, 810, 843, 846, 853, 877, 901, 912, 923, 932, 955, 969, 983, 993, 1016, 1020, 1053, 1070, 1074, 1087, 1099, 1120, 1141, 1147, 1150, 1157, 1162, 1180, 1186, 1202, 1206, 1234, 1241, 1258, 1262, 1273, 1285, 1293, 1296, 1301, 1313, 1334, 1340, 1345, 1350, 1374, 1382, 1384, 1391, 1397, 1406, 1406, 1425, 1427, 1432, 1436, 1481, 1489, 1496, 1497, 1499, 1503, 1503, 1510, 1515, 1532, 2907, 2977, 2978, 2996, 3001, 3018, 3024, 3032, 3032, 3040, 3048, 3049, 3051, 3053, 3075, 3078, 3094, 3095, 3110, 3114, 3121, 3122, 3549, 3566
Zero-point energy: 979 kJ/mol
Entropy at 298.15 K (vibrations below 60 cm^-1 counted as 60): 533.1 J/(mol K)
Rotational constants (GHz): 1.079, 0.187, 0.181

### C1COCN[C@H](CO[C@H]2C[C@@H]3CCN[C@@H]3C2)C1, C13H24N2O2

Frequencies (harmonic, cm-1): 14, 34, 39, 71, 90, 137, 157, 198, 224, 247, 282, 304, 340, 363, 378, 394, 416, 424, 460, 518, 588, 603, 613, 666, 700, 707, 737, 795, 814, 832, 842, 853, 880, 908, 917, 924, 932, 940, 954, 968, 976, 985, 1014, 1030, 1046, 1062, 1066, 1086, 1099, 1118, 1133, 1135, 1140, 1152, 1160, 1194, 1205, 1206, 1226, 1235, 1242, 1256, 1268, 1282, 1286, 1304, 1316, 1324, 1333, 1337, 1338, 1356, 1362, 1365, 1369, 1376, 1386, 1389, 1399, 1410, 1424, 1433, 1464, 1478, 1481, 1490, 1491, 1496, 1502, 1507, 1512, 1520, 1526, 2969, 2994, 3006, 3010, 3019, 3024, 3032, 3033, 3035, 3041, 3042, 3059, 3061, 3077, 3091, 3093, 3094, 3100, 3104, 3108, 3113, 3124, 3516, 3542
Zero-point energy: 980 kJ/mol
Entropy at 298.15 K (vibrations below 60 cm^-1 counted as 60): 521.6 J/(mol K)
Rotational constants (GHz): 0.935, 0.248, 0.232